Isomers, computed (isolated molecules, 298.15 K, ±1.4 kJ/mol)

**C10H13NO3**

isomer,enthalpy above the lowest of these (kJ/mol)
COC(=O)[C@H]1C=C[C@@H](NC(C)=O)C=C1,0
COC(=O)[C@H]1C=C[C@H](NC(C)=O)C=C1,1

**C11H18O2**

isomer,enthalpy above the lowest of these (kJ/mol)
C=C/C=C(\C(=O)COC)C(C)(C)C,0
C=C/C=C(/C(=O)COC)C(C)(C)C,13

**C4H5F2NO2**

isomer,enthalpy above the lowest of these (kJ/mol)
O=C(CC(F)F)/N=C\O,0
O=C1N[C@@H](O)[C@H]1C(F)F,41
CC(=O)O/N=C/C(F)F,166
C=NOC(=O)CC(F)F,169
O=C(CCF)O/N=C\F,196
O=C(CF)O/N=C\CF,221

**C7H10N2**

isomer,enthalpy above the lowest of these (kJ/mol)
NC(N)c1ccccc1,0
Cc1nc(C2CC2)c[nH]1,69
Cc1cccc(NN)c1,81
N#C[C@@H]1[C@@H]2CCCN[C@H]12,122
C=CC/C(CC#N)=N\C,140
C/N=C(\C#N)CC1CC1,168
C#CC[C@@H](N)CCC#N,181
CN(C)[C@@H]1C=C(C#N)C1,215